Calculated positions (Å), molecules relaxed and distorted. Atoms in the order of the SMILES, hydrogens last

C[C@H](O)[C@@H](O)C(C)(C)C:

6.9 kcal/mol higher:
25
positions
C 1.350 1.157 2.232
C 0.179 0.738 1.341
O -0.707 -0.123 2.114
C 0.699 -0.077 0.157
O 1.146 -1.346 0.675
C -0.296 -0.285 -0.990
C 0.440 -1.065 -2.116
C -1.552 -1.110 -0.591
C -0.729 1.052 -1.543
H 0.960 1.710 3.087
H 1.957 0.326 2.492
H 1.963 1.879 1.673
H -0.348 1.576 1.013
H -0.789 0.240 2.999
H 1.558 0.341 -0.222
H 0.507 -1.632 1.343
H -0.230 -1.211 -2.930
H 0.740 -2.016 -1.699
H 1.296 -0.504 -2.433
H -1.271 -2.115 -0.220
H -2.183 -1.272 -1.461
H -2.169 -0.572 0.152
H -1.390 1.617 -0.884
H 0.154 1.683 -1.773
H -1.262 0.913 -2.495

Relaxed:
25
positions
C 1.337 1.185 2.225
C 0.180 0.723 1.360
O -0.709 -0.110 2.111
C 0.673 -0.115 0.177
O 1.152 -1.357 0.666
C -0.314 -0.302 -0.996
C 0.431 -1.061 -2.095
C -1.554 -1.098 -0.596
C -0.733 1.061 -1.544
H 0.969 1.705 3.112
H 1.940 0.334 2.536
H 1.970 1.880 1.675
H -0.368 1.593 0.990
H -0.759 0.234 3.004
H 1.545 0.401 -0.236
H 0.519 -1.632 1.338
H -0.226 -1.221 -2.951
H 0.775 -2.027 -1.733
H 1.300 -0.496 -2.437
H -1.279 -2.075 -0.198
H -2.179 -1.262 -1.475
H -2.143 -0.578 0.156
H -1.391 1.595 -0.860
H 0.136 1.691 -1.747
H -1.273 0.929 -2.483

CCC#CCC:

4.2 kcal/mol higher:
16
positions
C -1.019 -2.101 -1.675
C -1.594 -0.708 -1.241
C -0.805 -0.089 -0.146
C -0.162 0.460 0.687
C 0.679 1.059 1.697
C 1.962 1.737 1.146
H 0.012 -1.993 -2.007
H -1.002 -2.738 -0.760
H -1.601 -2.522 -2.451
H -2.588 -0.852 -0.887
H -1.634 -0.055 -2.111
H 0.930 0.349 2.465
H 0.054 1.796 2.200
H 2.575 0.960 0.651
H 2.534 2.203 1.939
H 1.642 2.500 0.419

Relaxed:
16
positions
C -1.007 -2.082 -1.637
C -1.585 -0.725 -1.238
C -0.801 -0.074 -0.187
C -0.141 0.434 0.686
C 0.675 1.073 1.720
C 1.930 1.729 1.148
H 0.010 -1.971 -2.007
H -0.983 -2.754 -0.782
H -1.612 -2.538 -2.419
H -2.612 -0.847 -0.892
H -1.626 -0.070 -2.109
H 0.954 0.327 2.465
H 0.070 1.819 2.239
H 2.552 0.992 0.644
H 2.515 2.190 1.943
H 1.665 2.497 0.425

COS(=O)(=O)OCBr:

16.0 kcal/mol higher:
13
positions
C -1.956 0.131 -0.133
O -0.776 -0.071 -1.032
S 0.482 0.867 -0.751
O 1.410 0.517 -1.652
O -0.007 2.207 -0.445
O 0.855 0.391 0.711
C 1.735 -0.764 0.736
Br 0.747 -2.460 0.960
H -1.743 -0.167 0.876
H -2.238 1.181 -0.203
H -2.663 -0.605 -0.673
H 2.274 -0.684 1.724
H 2.359 -0.801 -0.150

Relaxed:
13
positions
C -1.976 0.115 -0.170
O -0.803 -0.030 -1.004
S 0.393 0.917 -0.704
O 1.373 0.619 -1.675
O -0.068 2.227 -0.449
O 0.895 0.403 0.719
C 1.701 -0.751 0.768
Br 0.655 -2.381 0.902
H -1.729 -0.152 0.855
H -2.341 1.136 -0.228
H -2.695 -0.583 -0.580
H 2.276 -0.683 1.681
H 2.318 -0.837 -0.118

C=CC[C@H]1N[C@H]1C(F)(F)F:

150.8 kcal/mol higher:
18
positions
C -1.947 -0.812 2.055
C -0.902 -1.070 1.489
C -0.048 0.405 1.122
C -0.193 1.031 -0.425
N 0.693 1.626 -0.876
C 0.660 0.437 -1.514
C 1.475 -0.688 -1.412
F 2.115 -0.647 -0.314
F 2.445 -0.413 -2.499
F 0.941 -1.973 -1.400
H -2.359 0.002 2.689
H -2.525 -1.651 2.156
H -0.732 -1.734 0.788
H 0.912 0.131 1.304
H -0.582 1.137 1.779
H -1.244 1.261 -0.505
H 0.690 2.478 -1.488
H 0.114 0.287 -2.597

Relaxed:
18
positions
C -1.993 -0.925 2.038
C -0.921 -0.835 1.254
C -0.100 0.408 1.085
C -0.211 0.939 -0.323
N 0.911 1.710 -0.868
C 0.555 0.438 -1.487
C 1.584 -0.651 -1.429
F 2.337 -0.629 -0.334
F 2.407 -0.571 -2.483
F 0.992 -1.855 -1.487
H -2.331 -0.080 2.626
H -2.556 -1.843 2.119
H -0.610 -1.699 0.677
H 0.945 0.214 1.312
H -0.452 1.179 1.773
H -1.208 1.282 -0.584
H 0.590 2.478 -1.443
H 0.057 0.440 -2.448

C=C[C@H](OC(=O)Cc1ccc(C#N)cc1)[S@](C)=O:

Relaxed:
31
positions
C -2.353 -1.234 2.559
C -1.141 -1.774 2.660
C 0.117 -1.097 2.261
O -0.136 0.178 1.692
C 0.868 1.087 1.780
O 1.863 0.931 2.429
C 0.558 2.276 0.904
C 0.477 1.827 -0.534
C 1.624 1.358 -1.176
C 1.559 0.878 -2.475
C 0.335 0.867 -3.147
C 0.258 0.367 -4.490
N 0.194 -0.039 -5.572
C -0.816 1.339 -2.516
C -0.738 1.813 -1.214
S 1.058 -2.083 0.998
C -0.222 -2.119 -0.257
O 1.168 -3.447 1.564
H -3.227 -1.786 2.869
H -2.495 -0.233 2.179
H -1.000 -2.779 3.035
H 0.822 -1.017 3.088
H -0.391 2.709 1.217
H 1.349 3.006 1.052
H 2.571 1.358 -0.652
H 2.445 0.512 -2.972
H -1.758 1.329 -3.043
H -1.632 2.170 -0.720
H -0.446 -1.099 -0.568
H 0.194 -2.681 -1.089
H -1.105 -2.617 0.138

14.4 kcal/mol higher:
31
positions
C -2.375 -1.223 2.544
C -1.112 -1.803 2.655
C 0.113 -1.077 2.308
O -0.127 0.181 1.705
C 0.871 1.089 1.763
O 1.838 0.942 2.422
C 0.554 2.262 0.938
C 0.473 1.852 -0.558
C 1.617 1.355 -1.201
C 1.579 0.885 -2.495
C 0.317 0.870 -3.163
C 0.251 0.351 -4.484
N 0.191 -0.025 -5.544
C -0.779 1.380 -2.532
C -0.711 1.803 -1.191
S 1.051 -2.069 1.010
C -0.263 -2.135 -0.275
O 1.196 -3.418 1.593
H -3.236 -1.777 2.871
H -2.492 -0.254 2.117
H -1.012 -2.804 3.033
H 0.799 -0.973 3.064
H -0.375 2.681 1.223
H 1.370 3.003 1.036
H 2.592 1.332 -0.656
H 2.442 0.528 -2.987
H -1.732 1.312 -3.024
H -1.638 2.183 -0.713
H -0.419 -1.081 -0.589
H 0.188 -2.656 -1.098
H -1.114 -2.638 0.128

COC(=O)/C=C\C(=O)OCCl:

Relaxed:
18
positions
C 0.665 -1.368 2.995
O 1.405 -0.545 2.084
C 0.873 -0.460 0.858
O -0.133 -1.032 0.518
C 1.692 0.417 -0.008
C 1.267 0.834 -1.199
C -0.043 0.469 -1.811
O -0.156 -0.243 -2.767
O -1.069 1.102 -1.196
C -2.344 0.785 -1.694
Cl -2.791 1.860 -3.036
H 0.575 -2.377 2.604
H 1.232 -1.359 3.918
H -0.328 -0.954 3.150
H 2.667 0.701 0.362
H 1.906 1.442 -1.825
H -3.044 0.959 -0.889
H -2.372 -0.232 -2.066

142.5 kcal/mol higher:
18
positions
C 0.672 -1.290 2.986
O 1.456 -0.665 2.143
C 1.001 -0.467 0.884
O -0.110 -1.000 0.559
C 1.848 0.354 0.073
C 1.357 0.867 -1.120
C -0.086 0.559 -1.665
O -0.249 -0.279 -2.670
O -1.022 1.177 -1.179
C -2.318 0.697 -1.739
Cl -2.708 1.819 -2.950
H 0.558 -2.346 2.588
H 1.367 -1.336 3.813
H -0.316 -0.939 3.260
H 2.544 0.843 0.241
H 1.928 1.465 -1.908
H -2.914 0.919 -0.915
H -2.333 -0.052 -2.025

O=[N+]([O-])c1ccc(CSSCCl)cc1:

10.9 kcal/mol higher:
22
positions
O 2.400 1.473 -3.511
N 1.237 1.102 -3.572
O 0.621 0.908 -4.609
C 0.580 0.889 -2.212
C -0.799 0.464 -2.349
C -1.459 0.246 -1.151
C -0.807 0.439 0.069
C -1.515 0.171 1.357
S -1.681 -1.617 1.722
S 0.228 -2.299 1.688
C 0.764 -2.060 3.382
Cl 1.166 -0.367 3.799
C 0.526 0.849 0.076
C 1.204 1.072 -1.116
H -1.284 0.324 -3.302
H -2.489 -0.082 -1.161
H -1.020 0.654 2.196
H -2.553 0.506 1.317
H -0.010 -2.382 4.070
H 1.670 -2.648 3.513
H 1.036 0.988 1.019
H 2.235 1.388 -1.133

Relaxed:
22
positions
O 2.400 1.473 -3.511
N 1.237 1.102 -3.572
O 0.621 0.908 -4.609
C 0.527 0.873 -2.307
C -0.799 0.464 -2.349
C -1.459 0.246 -1.151
C -0.807 0.439 0.069
C -1.515 0.171 1.357
S -1.681 -1.617 1.722
S 0.228 -2.299 1.688
C 0.764 -2.060 3.382
Cl 1.166 -0.367 3.799
C 0.526 0.849 0.076
C 1.204 1.072 -1.116
H -1.284 0.324 -3.302
H -2.489 -0.082 -1.161
H -1.020 0.654 2.196
H -2.553 0.506 1.317
H -0.010 -2.382 4.070
H 1.670 -2.648 3.513
H 1.036 0.988 1.019
H 2.235 1.388 -1.133